## Proton affinities, computed (isolated molecules, 298.15 K, ±2 kJ/mol)

### c1cc(C2CS2)ccn1

| ion formed | atom | proton affinity (kJ/mol) |
| --- | --- | --- |
| c1cc(C2CS2)cc[nH+]1 | N | 950.9 |
| c1cc(C2C[SH+]2)ccn1 | S | 818.2 |

### C=CC(C=O)CC(=O)O

| ion formed | atom | proton affinity (kJ/mol) |
| --- | --- | --- |
| C=CC(C=O)CC(O)=[OH+] | O | 856.7 |

### CC(CN)CC(F)(F)F

| ion formed | atom | proton affinity (kJ/mol) |
| --- | --- | --- |
| CC(C[NH3+])CC(F)(F)F | N | 914.4 |

### CCC(Cl)C(=O)OC

| ion formed | atom | proton affinity (kJ/mol) |
| --- | --- | --- |
| CCC(Cl)C(=[OH+])OC | O | 829.3 |
| CCC(Cl)C(=O)[OH+]C | O | 745.1 |

### FC(F)C1CN1

| ion formed | atom | proton affinity (kJ/mol) |
| --- | --- | --- |
| FC(F)C1C[NH2+]1 | N | 879.4 |

### CN(C)C1CCCC1O

| ion formed | atom | proton affinity (kJ/mol) |
| --- | --- | --- |
| C[NH+](C)C1CCCC1O | N | 981.4 |